## C58 fullerenes with a closed shell (±0.17 eV), calculated

cage          pairs of pentagons that share an edge  roundness (shortest over longest axis)  energy above the lowest C58 cage with a closed shell (eV)
C58 no. 506   10                                     0.60                                    7.09
C58 no. 470   9                                      0.66                                    5.39
C58 no. 991   8                                      0.67                                    5.62
C58 no. 341   10                                     0.59                                    7.42
C58 no. 756   9                                      0.78                                    4.56
C58 no. 1011  7                                      0.74                                    3.27
C58 no. 724   9                                      0.70                                    4.74
C58 no. 469   7                                      0.69                                    3.33

* * *

## C60 fullerenes with a closed shell (from a machine-learned potential, ±0.17 eV)

| cage | pairs of pentagons that share an edge | roundness (shortest over longest axis) | energy above the lowest C60 cage with a closed shell (eV) |
| --- | --- | --- | --- |
| C60 no. 912 | 8 | 0.82 | 6.90 |
| C60 no. 1671 | 6 | 0.76 | 5.97 |
| C60 no. 523 | 7 | 0.69 | 6.54 |
| C60 no. 386 | 9 | 0.63 | 8.32 |
| C60 no. 158 | 10 | 0.62 | 10.15 |
| C60 no. 1743 | 6 | 0.84 | 5.83 |
| C60 no. 748 | 9 | 0.66 | 10.00 |
| C60 no. 1463 | 5 | 0.74 | 5.41 |

* * *

cage          pairs of pentagons that share an edge  roundness (shortest over longest axis)  energy above the lowest C60 cage with a closed shell (eV)
C60 no. 1281  6                                      0.72                                    6.19
C60 no. 583   8                                      0.72                                    7.50
C60 no. 1382  8                                      0.63                                    8.13
C60 no. 153   9                                      0.62                                    8.53

* * *

## Isomers of C52 with a closed shell (machine-learned potential, ±4 kcal/mol)

| cage | pairs of pentagons that share an edge | roundness (shortest over longest axis) | energy above the lowest C52 cage with a closed shell (kcal/mol) |
| --- | --- | --- | --- |
| C52 no. 243 | 9 | 0.74 | 87.5 |
| C52 no. 204 | 9 | 0.68 | 95.8 |
| C52 no. 109 | 12 | 0.59 | 155.9 |
| C52 no. 284 | 8 | 0.76 | 60.5 |
| C52 no. 240 | 10 | 0.68 | 106.6 |
| C52 no. 367 | 8 | 0.77 | 72.2 |
| C52 no. 31 | 14 | 0.58 | 180.3 |
| C52 no. 151 | 10 | 0.66 | 121.5 |
| C52 no. 278 | 9 | 0.85 | 73.2 |
| C52 no. 48 | 11 | 0.64 | 126.1 |
| C52 no. 435 | 8 | 0.94 | 66.4 |
| C52 no. 163 | 8 | 0.73 | 64.0 |
| C52 no. 55 | 10 | 0.64 | 122.9 |
| C52 no. 131 | 10 | 0.64 | 115.3 |
| C52 no. 306 | 9 | 0.77 | 80.5 |
| C52 no. 319 | 8 | 0.76 | 75.6 |
| C52 no. 385 | 8 | 0.71 | 77.2 |
| C52 no. 32 | 13 | 0.56 | 179.8 |
| C52 no. 49 | 11 | 0.62 | 134.0 |
| C52 no. 383 | 8 | 0.72 | 84.8 |